# Conformers (computed, isolated molecules, atoms numbered as in the SMILES, hydrogens last, ±0.4 kJ/mol)

## C=CO[C@H](/C=C/c1ccco1)[S@@](C)=O

conformer	shape	ΔE (kJ/mol)
1	C1-C2-O3-C4 4°; C2-O3-C4-C5 -79°; O3-C4-C5-C6 167°; C5-C6-C7-C8 179°; O3-C4-S12-C13 69°	0.0
2	C1-C2-O3-C4 -7°; C2-O3-C4-C5 -156°; O3-C4-C5-C6 3°; C5-C6-C7-C8 -179°; O3-C4-S12-C13 66°	0.7
3	C1-C2-O3-C4 -174°; C2-O3-C4-C5 -162°; O3-C4-C5-C6 2°; C5-C6-C7-C8 179°; O3-C4-S12-C13 66°	2.3
4	C1-C2-O3-C4 -169°; C2-O3-C4-C5 -165°; O3-C4-C5-C6 165°; C5-C6-C7-C8 -179°; O3-C4-S12-C13 69°	3.2
5	C1-C2-O3-C4 176°; C2-O3-C4-C5 -160°; O3-C4-C5-C6 -18°; C5-C6-C7-C8 -178°; O3-C4-S12-C13 179°	6.5

## C=CO[C@H](/C=C\c1ccco1)[S@@](C)=O

conformer	shape	ΔE (kJ/mol)
1	C1-C2-O3-C4 3°; C2-O3-C4-C5 -81°; O3-C4-C5-C6 158°; C5-C6-C7-C8 177°; O3-C4-S12-C13 63°	0.0
2	C1-C2-O3-C4 3°; C2-O3-C4-C5 -83°; O3-C4-C5-C6 139°; C5-C6-C7-C8 -178°; O3-C4-S12-C13 -177°	1.9
3	C1-C2-O3-C4 0°; C2-O3-C4-C5 -80°; O3-C4-C5-C6 139°; C5-C6-C7-C8 -175°; O3-C4-S12-C13 -50°	4.3
4	C1-C2-O3-C4 -22°; C2-O3-C4-C5 -143°; O3-C4-C5-C6 137°; C5-C6-C7-C8 -179°; O3-C4-S12-C13 -179°	6.2
5	C1-C2-O3-C4 -168°; C2-O3-C4-C5 57°; O3-C4-C5-C6 148°; C5-C6-C7-C8 -179°; O3-C4-S12-C13 -45°	7.7

## C=CO[C@H](/C=C\c1ccco1)SC

conformer	shape	ΔE (kJ/mol)
1	C1-C2-O3-C4 4°; C2-O3-C4-C5 -79°; O3-C4-C5-C6 145°; C5-C6-C7-C8 25°; O3-C4-S12-C13 -64°	0.0
2	C1-C2-O3-C4 4°; C2-O3-C4-C5 -81°; O3-C4-C5-C6 139°; C5-C6-C7-C8 -176°; O3-C4-S12-C13 -64°	1.3
3	C1-C2-O3-C4 -176°; C2-O3-C4-C5 -169°; O3-C4-C5-C6 153°; C5-C6-C7-C8 179°; O3-C4-S12-C13 60°	2.9
4	C1-C2-O3-C4 -6°; C2-O3-C4-C5 -161°; O3-C4-C5-C6 138°; C5-C6-C7-C8 -179°; O3-C4-S12-C13 -174°	4.8
5	C1-C2-O3-C4 -163°; C2-O3-C4-C5 62°; O3-C4-C5-C6 146°; C5-C6-C7-C8 -179°; O3-C4-S12-C13 -59°	5.8